Calculated enthalpies of isomers of C8H14ClN3O2 (isolated molecules, 298.15 K, from a machine-learned potential, ±1 kJ/mol)

| isomer | ΔH relative to the lowest isomer listed (kJ/mol) |
| --- | --- |
| N[C@@H]1CNC[C@@H]1OC(=O)[C@@]1(N)C[C@@H]1Cl | 7.7 |
| N[C@@H]1CNC[C@@H]1OC(=O)[C@@]1(N)C[C@H]1Cl | 7.0 |
| N[C@@H]1CNC[C@@H]1OC(=O)[C@]1(N)C[C@@H]1Cl | 5.3 |
| N[C@@H]1CNC[C@H]1OC(=O)[C@@]1(N)C[C@@H]1Cl | 0.0 |